**Conformers, calculated (isolated molecules, atoms numbered as in the SMILES, hydrogens last, from a machine-learned potential, ±0.004 eV)**

C=C(C)[SiH2]CCl:

conformer,shape,relative energy (eV)
1,C1-C2-Si4-C5 128°; C2-Si4-C5-Cl6 -56°,0.000
2,C1-C2-Si4-C5 116°; C2-Si4-C5-Cl6 179°,0.014

15
C=C(C)[SiH2]CCl conformer 1, 0.000 eV
C 0.361 -2.067 -0.252
C 0.316 -0.741 -0.424
C 1.519 0.034 -0.892
Si -1.258 0.175 -0.063
C -0.919 1.612 1.103
Cl -0.134 1.015 2.599
H 1.264 -2.633 -0.457
H -0.495 -2.625 0.104
H 1.838 0.745 -0.127
H 1.293 0.609 -1.791
H 2.355 -0.629 -1.109
H -2.245 -0.737 0.545
H -1.818 0.773 -1.297
H -0.248 2.345 0.660
H -1.832 2.124 1.400

15
C=C(C)[SiH2]CCl conformer 2, 0.014 eV
C -0.516 -1.698 -1.135
C 0.176 -0.665 -0.635
C 1.655 -0.772 -0.371
Si -0.706 0.932 -0.263
C -0.657 1.272 1.586
Cl -1.496 2.821 1.921
H -0.034 -2.643 -1.365
H -1.578 -1.631 -1.333
H 2.034 -1.756 -0.644
H 2.207 -0.021 -0.938
H 1.882 -0.602 0.683
H -2.114 0.830 -0.690
H -0.042 2.065 -0.938
H -1.168 0.500 2.156
H 0.357 1.369 1.967

N/C=C/C=C/CCO:

conformer,shape,relative energy (eV)
1,H9-N1-C2-C3 -18°; C2-C3-C4-C5 -179°; C4-C5-C6-C7 108°; C5-C6-C7-O8 -62°; C6-C7-O8-H19 48°,0.000
2,H9-N1-C2-C3 151°; C2-C3-C4-C5 -179°; C4-C5-C6-C7 -15°; C5-C6-C7-O8 -65°; C6-C7-O8-H19 47°,0.070
3,H9-N1-C2-C3 152°; C2-C3-C4-C5 -179°; C4-C5-C6-C7 110°; C5-C6-C7-O8 61°; C6-C7-O8-H19 -67°,0.073
4,H9-N1-C2-C3 -19°; C2-C3-C4-C5 -180°; C4-C5-C6-C7 116°; C5-C6-C7-O8 176°; C6-C7-O8-H19 179°,0.077
5,H9-N1-C2-C3 -150°; C2-C3-C4-C5 -179°; C4-C5-C6-C7 117°; C5-C6-C7-O8 175°; C6-C7-O8-H19 63°,0.077

19
N/C=C/C=C/CCO conformer 1, 0.000 eV
N 1.890 -2.973 1.971
C 0.851 -2.237 1.420
C 0.967 -1.326 0.439
C -0.153 -0.529 -0.014
C -0.101 0.386 -0.995
C -1.259 1.232 -1.417
C -1.072 2.679 -0.973
O -1.012 2.794 0.437
H 2.726 -3.015 1.412
H 1.630 -3.876 2.328
H -0.109 -2.394 1.896
H 1.931 -1.166 -0.035
H -1.105 -0.704 0.480
H 0.849 0.568 -1.492
H -1.371 1.215 -2.504
H -2.182 0.847 -0.979
H -0.166 3.090 -1.432
H -1.916 3.288 -1.291
H -0.397 2.122 0.748

19
N/C=C/C=C/CCO conformer 2, 0.070 eV
N -1.067 -0.720 -3.722
C -1.020 -0.530 -2.347
C 0.093 -0.502 -1.596
C 0.065 -0.205 -0.179
C 1.152 -0.144 0.607
C 1.162 0.145 2.081
C -0.136 0.718 2.617
O -0.425 1.999 2.081
H -1.907 -1.153 -4.063
H -0.241 -1.134 -4.122
H -1.982 -0.329 -1.892
H 1.057 -0.698 -2.056
H -0.919 -0.032 0.249
H 2.120 -0.325 0.150
H 1.397 -0.772 2.631
H 1.967 0.850 2.303
H -0.963 0.026 2.432
H -0.062 0.856 3.694
H -0.290 1.950 1.131

19
N/C=C/C=C/CCO conformer 3, 0.073 eV
N 0.523 -1.268 3.902
C 0.420 -0.398 2.825
C -0.022 -0.717 1.598
C -0.192 0.271 0.554
C -0.651 0.015 -0.680
C -0.804 1.048 -1.752
C 0.207 0.882 -2.881
O 0.092 -0.368 -3.541
H 1.242 -1.039 4.566
H 0.534 -2.245 3.660
H 0.668 0.630 3.057
H -0.279 -1.746 1.369
H 0.069 1.295 0.810
H -0.933 -1.004 -0.926
H -1.806 0.997 -2.183
H -0.678 2.044 -1.321
H 1.220 1.018 -2.489
H 0.038 1.636 -3.647
H 0.351 -1.052 -2.921

19
N/C=C/C=C/CCO conformer 4, 0.077 eV
N 3.408 1.967 1.644
C 2.151 1.376 1.586
C 1.706 0.576 0.604
C 0.349 0.072 0.566
C -0.143 -0.731 -0.389
C -1.546 -1.246 -0.414
C -2.320 -0.726 -1.610
O -3.603 -1.339 -1.594
H 4.103 1.540 1.054
H 3.757 2.126 2.573
H 1.486 1.663 2.391
H 2.374 0.294 -0.203
H -0.303 0.369 1.383
H 0.507 -1.027 -1.207
H -2.071 -0.960 0.498
H -1.553 -2.338 -0.463
H -2.406 0.362 -1.547
H -1.786 -0.972 -2.533
H -4.108 -1.006 -2.336

N/C=C/C=C\CCO:

conformer,shape,relative energy (eV)
1,H9-N1-C2-C3 -19°; C2-C3-C4-C5 179°; C4-C5-C6-C7 96°; C5-C6-C7-O8 -63°; C6-C7-O8-H19 51°,0.000
2,H9-N1-C2-C3 153°; C2-C3-C4-C5 -179°; C4-C5-C6-C7 83°; C5-C6-C7-O8 58°; C6-C7-O8-H19 -63°,0.073
3,H9-N1-C2-C3 18°; C2-C3-C4-C5 179°; C4-C5-C6-C7 -81°; C5-C6-C7-O8 -58°; C6-C7-O8-H19 60°,0.073
4,H9-N1-C2-C3 152°; C2-C3-C4-C5 -179°; C4-C5-C6-C7 -105°; C5-C6-C7-O8 -176°; C6-C7-O8-H19 -179°,0.093
5,H9-N1-C2-C3 -150°; C2-C3-C4-C5 179°; C4-C5-C6-C7 -118°; C5-C6-C7-O8 -65°; C6-C7-O8-H19 174°,0.110

19
N/C=C/C=C\CCO conformer 1, 0.000 eV
N -2.751 0.704 2.162
C -1.504 0.113 2.041
C -0.857 -0.121 0.886
C 0.411 -0.820 0.853
C 1.132 -1.128 -0.241
C 0.773 -0.779 -1.653
C 1.473 0.501 -2.100
O 1.070 1.619 -1.330
H -3.056 1.232 1.362
H -2.915 1.191 3.026
H -1.077 -0.226 2.977
H -1.288 0.232 -0.043
H 0.806 -1.122 1.818
H 2.077 -1.638 -0.094
H 1.070 -1.590 -2.321
H -0.303 -0.643 -1.762
H 2.559 0.367 -2.047
H 1.213 0.736 -3.131
H 1.166 1.372 -0.405

19
N/C=C/C=C\CCO conformer 2, 0.073 eV
N 3.294 -1.341 -0.280
C 2.371 -0.753 0.570
C 1.231 -0.149 0.193
C 0.279 0.357 1.159
C -0.889 0.962 0.878
C -1.432 1.184 -0.506
C -2.146 -0.050 -1.045
O -3.221 -0.458 -0.215
H 4.238 -1.370 0.061
H 3.244 -1.049 -1.241
H 2.596 -0.870 1.623
H 1.011 -0.050 -0.864
H 0.552 0.234 2.202
H -1.500 1.292 1.708
H -0.629 1.449 -1.198
H -2.138 2.015 -0.495
H -1.428 -0.867 -1.167
H -2.586 0.161 -2.018
H -2.847 -0.696 0.636

19
N/C=C/C=C\CCO conformer 3, 0.073 eV
N -1.567 -0.150 -3.219
C -0.393 -0.307 -2.500
C -0.297 -0.387 -1.161
C 0.965 -0.644 -0.500
C 1.161 -0.726 0.828
C 0.094 -0.527 1.868
C -0.164 0.951 2.144
O 1.004 1.632 2.569
H -2.353 0.190 -2.692
H -1.470 0.318 -4.103
H 0.492 -0.430 -3.111
H -1.191 -0.260 -0.560
H 1.820 -0.783 -1.153
H 2.165 -0.924 1.180
H -0.845 -0.988 1.551
H 0.392 -1.007 2.799
H -0.576 1.425 1.247
H -0.886 1.066 2.951
H 1.650 1.550 1.864

19
N/C=C/C=C\CCO conformer 4, 0.093 eV
N 3.075 0.676 2.075
C 2.250 -0.315 1.562
C 1.283 -0.136 0.646
C 0.536 -1.252 0.102
C -0.438 -1.195 -0.822
C -0.961 0.047 -1.474
C -2.321 0.431 -0.921
O -2.782 1.563 -1.647
H 3.410 0.513 3.008
H 2.740 1.617 1.952
H 2.483 -1.314 1.911
H 1.061 0.867 0.302
H 0.803 -2.228 0.493
H -0.910 -2.126 -1.114
H -1.067 -0.107 -2.550
H -0.282 0.888 -1.339
H -2.231 0.660 0.145
H -3.014 -0.408 -1.030
H -3.636 1.820 -1.299